Computed electron affinities of radicals (isolated molecules, 298.15 K, ±1.9 kJ/mol)

{"radical": "C#CC1CC[C]1C(N)=O", "anion": "C#CC1CC[C-]1C(N)=O", "electron_affinity_kj_per_mol": 149.3}
{"radical": "O=C([CH]O)C=CCF", "anion": "O=C(C=CCF)[CH-]O", "electron_affinity_kj_per_mol": 181.8}
{"radical": "[O]CC(=O)C=CCF", "anion": "O=C(C=CCF)C[O-]", "electron_affinity_kj_per_mol": 242.8}
{"radical": "[O]CCCCCO", "anion": "[O-]CCCCCO", "electron_affinity_kj_per_mol": 254.0}
{"radical": "C#CC1CCC1C([NH])=O", "anion": "C#CC1CCC1C([NH-])=O", "electron_affinity_kj_per_mol": 293.0}
{"radical": "[C]#CC1CCC1C(N)=O", "anion": "[C-]#CC1CCC1C(N)=O", "electron_affinity_kj_per_mol": 335.1}
{"radical": "[O]B(O)c1nnsn1", "anion": "[O-]B(O)c1nnsn1", "electron_affinity_kj_per_mol": 357.8}